Geometry (calculated, gas phase, Å, at the energy minimum)

CS[C@]1(P(C)C)CC[C@@H]2CCCC[C@@H]2C1, C13H25PS

40
CS[C@]1(P(C)C)CC[C@@H]2CCCC[C@@H]2C1 C13H25PS
C 2.04 -2.10 1.46
S 0.41 -1.42 1.81
C 0.52 0.28 1.13
P 1.65 1.18 2.32
C 1.63 2.92 1.71
C 0.57 1.40 3.78
C -0.93 0.79 1.12
C -1.77 0.20 -0.01
C -1.13 0.49 -1.37
C -2.00 0.02 -2.54
C -2.02 -1.50 -2.70
C -0.60 -2.03 -2.84
C 0.25 -1.63 -1.63
C 0.28 -0.11 -1.45
C 1.13 0.38 -0.28
H 2.15 -2.35 0.41
H 2.12 -3.01 2.05
H 2.82 -1.41 1.77
H 2.23 3.02 0.80
H 2.09 3.54 2.48
H 0.62 3.30 1.52
H 1.14 1.90 4.55
H 0.26 0.43 4.16
H -0.32 2.00 3.56
H -0.91 1.88 1.00
H -1.40 0.59 2.08
H -2.77 0.63 0.02
H -1.87 -0.88 0.14
H -1.03 1.58 -1.45
H -3.02 0.40 -2.42
H -1.61 0.46 -3.46
H -2.61 -1.77 -3.57
H -2.49 -1.96 -1.83
H -0.15 -1.62 -3.75
H -0.60 -3.12 -2.95
H -0.14 -2.11 -0.74
H 1.28 -1.99 -1.76
H 0.74 0.29 -2.36
H 1.33 1.44 -0.45
H 2.11 -0.11 -0.29

Rotational constants (GHz): 0.853, 0.331, 0.293

CS[C@]1(P(C)C)CCCC[C@H]2[C@H](C[C@@H]3CC[C@H](Cl)C[C@@]32Cl)C1, C18H31Cl2PS

53
CS[C@]1(P(C)C)CCCC[C@H]2[C@H](C[C@@H]3CC[C@H](Cl)C[C@@]32Cl)C1 C18H31Cl2PS
C -1.54 -2.26 -3.32
S -2.75 -1.07 -2.70
C -1.75 0.01 -1.60
P -2.92 1.12 -0.63
C -4.16 1.60 -1.91
C -3.93 -0.10 0.31
C -0.87 0.91 -2.48
C 0.05 1.92 -1.77
C 1.52 1.51 -1.76
C 1.79 0.16 -1.11
C 1.28 0.08 0.33
C -0.23 -0.25 0.56
C -0.26 -1.18 1.80
C 1.13 -1.08 2.43
C 1.25 0.11 3.38
C 2.69 0.31 3.83
C 3.63 0.54 2.65
Cl 3.40 2.20 1.98
C 3.48 -0.54 1.58
C 2.04 -0.90 1.22
Cl 2.14 -2.51 0.36
C -1.00 -0.90 -0.60
H -2.06 -2.82 -4.10
H -1.22 -2.95 -2.55
H -0.68 -1.77 -3.77
H -4.69 0.76 -2.34
H -3.68 2.17 -2.70
H -4.88 2.26 -1.42
H -4.80 0.44 0.70
H -3.36 -0.48 1.15
H -4.27 -0.93 -0.31
H -0.25 0.26 -3.12
H -1.54 1.43 -3.16
H -0.30 2.09 -0.75
H -0.04 2.88 -2.27
H 1.89 1.49 -2.79
H 2.09 2.28 -1.23
H 2.87 -0.01 -1.11
H 1.38 -0.65 -1.71
H 1.46 1.06 0.77
H -0.74 0.68 0.82
H -1.05 -0.91 2.49
H -0.44 -2.20 1.48
H 1.39 -1.99 2.98
H 0.89 1.02 2.90
H 0.62 -0.06 4.25
H 3.04 -0.59 4.35
H 2.78 1.14 4.53
H 4.66 0.54 2.99
H 3.95 -1.44 2.00
H 4.05 -0.27 0.69
H -0.32 -1.56 -1.15
H -1.75 -1.56 -0.17

Rotational constants (GHz): 0.358, 0.132, 0.127

CS[C@]1(P(C)C)CCCC[C@H]2[C@H](C[C@@H]3CC[C@@H](Cl)C[C@@]32Cl)C1, C18H31Cl2PS

53
CS[C@]1(P(C)C)CCCC[C@H]2[C@H](C[C@@H]3CC[C@@H](Cl)C[C@@]32Cl)C1 C18H31Cl2PS
C 0.94 -3.39 -2.87
S -0.71 -3.09 -2.22
C -0.67 -1.39 -1.55
P -2.40 -0.96 -0.95
C -2.82 -2.38 0.15
C -3.45 -1.37 -2.40
C -0.35 -0.36 -2.65
C 1.14 -0.08 -2.96
C 1.71 1.19 -2.33
C 1.91 1.18 -0.81
C 0.61 1.24 0.01
C 0.21 -0.14 0.57
C 1.11 -0.31 1.82
C 1.56 1.11 2.23
C 1.43 1.43 3.72
C -0.03 1.53 4.15
C -0.77 2.61 3.37
Cl -0.20 4.24 3.89
C -0.65 2.40 1.87
C 0.74 2.05 1.32
Cl 1.63 3.60 1.10
C 0.30 -1.36 -0.35
H 1.15 -2.79 -3.75
H 1.71 -3.23 -2.12
H 0.95 -4.44 -3.16
H -3.86 -2.27 0.45
H -2.69 -3.35 -0.33
H -2.21 -2.34 1.05
H -3.31 -2.38 -2.77
H -4.49 -1.24 -2.10
H -3.25 -0.66 -3.21
H -0.84 -0.70 -3.56
H -0.82 0.59 -2.39
H 1.76 -0.93 -2.69
H 1.24 0.03 -4.04
H 2.69 1.37 -2.79
H 1.08 2.04 -2.60
H 2.52 2.05 -0.57
H 2.50 0.31 -0.52
H -0.19 1.67 -0.60
H -0.82 -0.08 0.91
H 1.98 -0.92 1.59
H 0.56 -0.82 2.62
H 2.60 1.24 1.94
H 1.94 0.66 4.30
H 1.93 2.38 3.93
H -0.10 1.74 5.22
H -0.54 0.58 3.97
H -1.82 2.60 3.64
H -1.32 1.57 1.63
H -1.03 3.27 1.33
H 1.32 -1.47 -0.71
H 0.09 -2.24 0.26

Rotational constants (GHz): 0.380, 0.123, 0.111

CS[C@]1(P(C)C)CCCC[C@@H]2[C@H](C[C@H]3CC[C@@H](Cl)C[C@@]32Cl)C1, C18H31Cl2PS

53
CS[C@]1(P(C)C)CCCC[C@@H]2[C@H](C[C@H]3CC[C@@H](Cl)C[C@@]32Cl)C1 C18H31Cl2PS
C -0.26 1.91 -3.08
S -1.44 0.68 -2.50
C -0.38 -0.78 -2.10
P 0.40 -1.32 -3.74
C -1.03 -1.76 -4.80
C 0.97 -3.02 -3.34
C -1.32 -1.86 -1.53
C -2.40 -1.51 -0.48
C -2.00 -1.66 1.00
C -1.49 -0.40 1.69
C -0.48 0.41 0.88
C 0.66 -0.48 0.31
C 1.96 -0.04 1.03
C 1.46 0.72 2.25
C 2.40 1.60 3.05
C 1.63 2.18 4.23
C 0.38 2.95 3.82
Cl 0.84 4.59 3.23
C -0.50 2.19 2.82
C 0.25 1.48 1.71
Cl 0.83 2.73 0.51
C 0.83 -0.43 -1.21
H 0.28 2.37 -2.25
H -0.85 2.67 -3.58
H 0.44 1.48 -3.79
H -0.63 -2.09 -5.75
H -1.65 -0.88 -4.97
H -1.65 -2.56 -4.39
H 1.75 -3.00 -2.58
H 0.16 -3.67 -3.01
H 1.41 -3.44 -4.25
H -0.70 -2.67 -1.14
H -1.87 -2.28 -2.38
H -3.22 -2.21 -0.66
H -2.81 -0.52 -0.65
H -2.87 -2.01 1.56
H -1.27 -2.47 1.09
H -1.06 -0.69 2.66
H -2.35 0.24 1.92
H -1.02 0.90 0.07
H 0.46 -1.51 0.59
H 2.59 -0.90 1.30
H 2.56 0.62 0.40
H 1.03 -0.01 2.94
H 3.25 1.02 3.42
H 2.79 2.40 2.42
H 1.30 1.35 4.87
H 2.26 2.83 4.84
H -0.22 3.16 4.70
H -1.27 2.85 2.41
H -1.01 1.42 3.40
H 1.20 0.56 -1.49
H 1.64 -1.12 -1.45

Rotational constants (GHz): 0.434, 0.120, 0.114

CS[C@]1(P(C)C)CCOCN1, C7H16NOPS

27
CS[C@]1(P(C)C)CCOCN1 C7H16NOPS
C 0.05 0.20 -2.59
S 1.13 0.02 -1.16
C -0.04 -0.15 0.25
P -0.56 1.46 1.06
C -0.86 2.58 -0.35
C 1.06 2.11 1.60
C 0.71 -0.98 1.31
C 0.72 -2.46 0.96
O -0.59 -2.93 0.70
C -1.13 -2.22 -0.41
N -1.27 -0.81 -0.19
H 0.72 0.38 -3.43
H -0.52 -0.70 -2.76
H -0.62 1.05 -2.48
H -1.06 3.57 0.06
H -1.73 2.26 -0.91
H 0.01 2.64 -1.01
H 1.79 2.07 0.78
H 1.44 1.57 2.46
H 0.92 3.15 1.89
H 1.73 -0.62 1.43
H 0.19 -0.85 2.27
H 1.11 -3.05 1.79
H 1.36 -2.63 0.08
H -2.11 -2.65 -0.60
H -0.48 -2.38 -1.27
H -1.99 -0.64 0.51

Rotational constants (GHz): 1.157, 0.704, 0.598

CS[C@]1(S(=O)(=O)[C@H]2CCSC2)CCC[C@H]1[P@@](C)CNN, C12H25N2O2PS3

45
CS[C@]1(S(=O)(=O)[C@H]2CCSC2)CCC[C@H]1[P@@](C)CNN C12H25N2O2PS3
C 0.61 -3.91 -0.42
S -0.31 -2.52 -1.09
C -0.10 -1.18 0.13
S 1.57 -0.48 -0.03
O 2.48 -1.55 0.30
O 1.63 0.73 0.75
C 1.88 -0.08 -1.75
C 1.04 1.05 -2.33
C 1.66 1.36 -3.68
S 3.47 1.18 -3.47
C 3.34 0.36 -1.85
C -0.22 -1.67 1.58
C -1.71 -1.98 1.72
C -2.44 -1.03 0.74
C -1.34 -0.27 -0.06
P -1.20 1.57 0.32
C -2.94 2.01 -0.06
C -1.30 1.67 2.18
N -0.06 1.93 2.89
N 0.50 3.17 2.42
H 1.64 -3.63 -0.22
H 0.58 -4.67 -1.20
H 0.13 -4.30 0.47
H 1.72 -1.01 -2.30
H -0.01 0.78 -2.44
H 1.09 1.92 -1.67
H 1.32 0.66 -4.44
H 1.44 2.37 -4.01
H 3.58 1.07 -1.06
H 4.02 -0.48 -1.81
H 0.43 -2.50 1.80
H 0.07 -0.85 2.24
H -1.90 -3.01 1.45
H -2.04 -1.84 2.75
H -3.06 -1.60 0.06
H -3.09 -0.34 1.27
H -1.61 -0.26 -1.12
H -3.16 1.79 -1.11
H -3.68 1.50 0.56
H -3.06 3.08 0.08
H -1.76 0.77 2.60
H -1.97 2.51 2.39
H 0.60 1.19 2.67
H 1.07 3.00 1.60
H 1.10 3.51 3.16

Rotational constants (GHz): 0.310, 0.217, 0.172